**Bonds broken and formed (computed, gas phase, 298.15 K, bond dissociation enthalpies in kcal/mol, machine-learned potential, ±0.5 kcal/mol)**

CC(=O)c1coc(O)n1 + [H][H] (hydrogen) → CC=O (acetaldehyde) + Oc1ncco1: ΔH 1.0 kcal/mol
  broken: C-C in CC(=O)c1coc(O)n1 105.3, H-H in [H][H] (hydrogen) 104.1
  formed: C-H in CC=O (acetaldehyde) 89.1, C-H in Oc1ncco1 119.3